**Conformers, computed (isolated molecules, atoms numbered as in the SMILES, hydrogens last, ±0.004 eV)**

**CCC(C)(C)c1nccn1[C@H](O)[C@@H](OC)c1cc(C)c(F)nn1**

conformer	shape	ΔE (eV)
1	C1-C2-C3-C4 -70°; C2-C3-C6-N7 -121°; C9-N10-C11-O12 73°; N10-C11-O12-H38 -75°; N10-C11-C13-O14 80°	0.000
2	C1-C2-C3-C4 -54°; C2-C3-C6-N7 -116°; C9-N10-C11-O12 60°; N10-C11-O12-H38 -164°; N10-C11-C13-O14 173°; hydrogen bond O12-H···O14 2.12 Å	0.011
3	C1-C2-C3-C4 -59°; C2-C3-C6-N7 -1°; C9-N10-C11-O12 67°; N10-C11-O12-H38 -74°; N10-C11-C13-O14 78°	0.084
4	C1-C2-C3-C4 180°; C2-C3-C6-N7 -41°; C9-N10-C11-O12 36°; N10-C11-O12-H38 61°; N10-C11-C13-O14 -78°	0.118
5	C1-C2-C3-C4 -67°; C2-C3-C6-N7 -150°; C9-N10-C11-O12 37°; N10-C11-O12-H38 59°; N10-C11-C13-O14 -83°	0.145

**C[C@H](c1c(OC(F)(F)F)ncc(F)c1N)[C@]12CCCN[C@H]1NCN2**

conformer	shape	ΔE (eV)
1	C1-C2-C3-C4 120°; C3-C4-O5-C6 178°; C4-O5-C6-F7 -179°; C12-C14-N15-H30 12°; C1-C2-C16-C17 -71°; hydrogen bond N15-H···N24 1.91 Å	0.000
2	C1-C2-C3-C4 -41°; C3-C4-O5-C6 158°; C4-O5-C6-F7 -169°; C12-C14-N15-H30 -146°; C1-C2-C16-C17 -59°; C2 on C16 axial; N24 on C16 equatorial; N22 on C21 axial; hydrogen bond N15-H···N20 2.04 Å	0.006
3	C1-C2-C3-C4 124°; C3-C4-O5-C6 178°; C4-O5-C6-F7 -61°; C12-C14-N15-H30 13°; C1-C2-C16-C17 -55°; hydrogen bond N15-H···N24 1.98 Å	0.032
4	C1-C2-C3-C4 124°; C3-C4-O5-C6 168°; C4-O5-C6-F7 -55°; C12-C14-N15-H30 13°; C1-C2-C16-C17 -152°; C2 on C16 equatorial; N24 on C16 axial; N22 on C21 equatorial; hydrogen bond N15-H···N22 2.00 Å	0.127

**C[C@H](c1c(OC(F)(F)F)ncc(F)c1N)[C@]12CCCN[C@@H]1NCN2**

conformer	shape	ΔE (eV)
1	C1-C2-C3-C4 119°; C3-C4-O5-C6 142°; C4-O5-C6-F7 78°; C12-C14-N15-H30 149°; C1-C2-C16-C17 -52°; C2 on C16 axial; N24 on C16 equatorial; N22 on C21 equatorial; hydrogen bond N15-H···N24 1.96 Å	0.000
2	C1-C2-C3-C4 -44°; C3-C4-O5-C6 -154°; C4-O5-C6-F7 -75°; C12-C14-N15-H30 -11°; C1-C2-C16-C17 -49°; C2 on C16 axial; N24 on C16 equatorial; N22 on C21 equatorial; hydrogen bond N15-H···N20 2.01 Å	0.040
3	C1-C2-C3-C4 -44°; C3-C4-O5-C6 152°; C4-O5-C6-F7 76°; C12-C14-N15-H30 -13°; C1-C2-C16-C17 -48°; C2 on C16 axial; N24 on C16 equatorial; N22 on C21 equatorial; hydrogen bond N15-H···N20 2.00 Å	0.044
4	C1-C2-C3-C4 -40°; C3-C4-O5-C6 157°; C4-O5-C6-F7 -169°; C12-C14-N15-H30 -11°; C1-C2-C16-C17 83°; C2 on C16 axial; N24 on C16 equatorial; N22 on C21 equatorial; hydrogen bond N15-H···N24 1.94 Å	0.180
5	C1-C2-C3-C4 122°; C3-C4-O5-C6 151°; C4-O5-C6-F7 79°; C12-C14-N15-H30 151°; C1-C2-C16-C17 -60°; hydrogen bond N15-H···N24 1.97 Å	0.240

**C[C@H](c1c(OC(F)(F)F)ncc(F)c1N)[C@@]12CCCN[C@H]1NCN2**

conformer	shape	ΔE (eV)
1	C1-C2-C3-C4 -58°; C3-C4-O5-C6 178°; C4-O5-C6-F7 -60°; C12-C14-N15-H30 -151°; C1-C2-C16-C17 134°; C2 on C16 axial; N24 on C16 equatorial; N22 on C21 equatorial; hydrogen bond N15-H···N20 2.25 Å	0.000
2	C1-C2-C3-C4 -69°; C3-C4-O5-C6 -170°; C4-O5-C6-F7 -66°; C12-C14-N15-H30 -158°; C1-C2-C16-C17 153°; C2 on C16 axial; N24 on C16 equatorial; N22 on C21 equatorial	0.032
3	C1-C2-C3-C4 110°; C3-C4-O5-C6 171°; C4-O5-C6-F7 67°; C12-C14-N15-H30 161°; C1-C2-C16-C17 167°; hydrogen bond N15-H···N24 1.90 Å	0.106
4	C1-C2-C3-C4 -45°; C3-C4-O5-C6 -169°; C4-O5-C6-F7 -68°; C12-C14-N15-H30 -10°; C1-C2-C16-C17 60°; hydrogen bond N15-H···N22 2.00 Å	0.147
5	C1-C2-C3-C4 117°; C3-C4-O5-C6 160°; C4-O5-C6-F7 -171°; C12-C14-N15-H30 13°; C1-C2-C16-C17 179°; hydrogen bond N15-H···N24 1.91 Å	0.175

**C[C@H](c1c(OC(F)(F)F)ncc(F)c1N)[C@@]12CCCN[C@@H]1NCN2**

conformer	shape	ΔE (eV)
1	C1-C2-C3-C4 105°; C3-C4-O5-C6 176°; C4-O5-C6-F7 -177°; C12-C14-N15-H30 157°; C1-C2-C16-C17 161°; C2 on C16 axial; N24 on C16 equatorial; N22 on C21 axial; hydrogen bond N15-H···N24 1.92 Å	0.000
2	C1-C2-C3-C4 116°; C3-C4-O5-C6 179°; C4-O5-C6-F7 -62°; C12-C14-N15-H30 157°; C1-C2-C16-C17 170°; hydrogen bond N15-H···N24 1.93 Å	0.066
3	C1-C2-C3-C4 -39°; C3-C4-O5-C6 -165°; C4-O5-C6-F7 173°; C12-C14-N15-H30 -141°; C1-C2-C16-C17 -55°; hydrogen bond N15-H···N24 2.09 Å	0.123
4	C1-C2-C3-C4 113°; C3-C4-O5-C6 166°; C4-O5-C6-F7 69°; C12-C14-N15-H30 165°; C1-C2-C16-C17 165°; hydrogen bond N15-H···N24 1.94 Å	0.129
5	C1-C2-C3-C4 -40°; C3-C4-O5-C6 160°; C4-O5-C6-F7 -170°; C12-C14-N15-H30 -12°; C1-C2-C16-C17 -61°; C2 on C16 axial; N24 on C16 equatorial; N22 on C21 axial; hydrogen bond N15-H···N24 2.27 Å	0.256

**C/N=C(\N)CCF**

conformer	shape	ΔE (eV)
1	N2-C3-N4-H11 18°; N2-C3-C5-C6 -113°; C3-C5-C6-F7 -69°	0.000
2	N2-C3-N4-H11 -162°; N2-C3-C5-C6 -1°; C3-C5-C6-F7 -180°	0.036
3	N2-C3-N4-H11 -159°; N2-C3-C5-C6 -119°; C3-C5-C6-F7 62°	0.135